Reaction energies, calculated (isolated molecules, 298.15 K, ±0.03 eV)

reaction: type, heat of reaction (eV), Gibbs energy of reaction (eV)
C#CCNC(=O)C(N)S + C = C#C + CCNC(=O)C(N)S: exchange of groups with methane, 0.165, 0.170
C#CCNC(=O)C(N)S + ClCl = C#CC(Cl)NC(=O)C(N)S + Cl: chlorination of a saturated carbon, -1.191, -1.156